Tautomeric equilibria, calculated (isolated molecules, 298.15 K, ±0.02 eV)

tautomer A	tautomer B	ΔH (A to B) (eV)	ΔG (A to B) (eV)	B at equilibrium (%)
CC(O)=CNC(=O)NCCl	CC(=O)CNC(=O)NCCl	-0.349	-0.412	>99
CC(=O)CN=C(O)NCCl	CC(=O)CNC(=O)NCCl	-0.634	-0.701	>99
C=C(O)CNC(=O)NCCl	CC(=O)CNC(=O)NCCl	-0.462	-0.533	>99
CC(O)=CN=C(O)NCCl	CC(=O)CNC(=O)NCCl	-0.925	-0.971	>99
CC(=C(O)O)c1cc(Cl)c(S(N)(=O)=O)c(S(C)(=O)=O)c1	CC(C(=O)O)c1cc(Cl)c(S(N)(=O)=O)c(S(C)(=O)=O)c1	-0.875	-0.878	>99
COC(O)=C1C=CC(C(N)=O)=N1	COC(=O)c1ccc(C(N)=O)[nH]1	-1.121	-1.114	>99
COC(O)=C1C=CC(C(=N)O)=N1	COC(=O)c1ccc(C(N)=O)[nH]1	-1.647	-1.680	>99
COC(=O)C1=NC(=C(N)O)C=C1	COC(=O)c1ccc(C(N)=O)[nH]1	-0.945	-0.959	>99
COC(=O)C1=NC(C(N)=O)C=C1	COC(=O)c1ccc(C(N)=O)[nH]1	-0.999	-1.002	>99